Conformers, calculated (gas phase, atoms numbered as in the SMILES, hydrogens last, machine-learned potential, ±0.004 eV)

**O=C[C@H]1CC[C@@H](OC(F)(F)F)[C@@H]1C(=O)Oc1ccccc1**

conformer: shape | relative energy (eV)
1: O1-C2-C3-C4 -112°; C5-C6-O7-C8 -159°; C6-O7-C8-F9 -59°; C6-C12-C13-O14 -29°; C12-C13-O15-C16 179° | 0.000
2: O1-C2-C3-C4 10°; C5-C6-O7-C8 -150°; C6-O7-C8-F9 -57°; C6-C12-C13-O14 -10°; C12-C13-O15-C16 176° | 0.027
3: O1-C2-C3-C4 8°; C5-C6-O7-C8 -91°; C6-O7-C8-F9 -63°; C6-C12-C13-O14 -18°; C12-C13-O15-C16 176° | 0.032
4: O1-C2-C3-C4 9°; C5-C6-O7-C8 -103°; C6-O7-C8-F9 57°; C6-C12-C13-O14 -12°; C12-C13-O15-C16 177° | 0.044
5: O1-C2-C3-C4 -125°; C5-C6-O7-C8 -163°; C6-O7-C8-F9 51°; C6-C12-C13-O14 -126°; C12-C13-O15-C16 -179° | 0.056

**CO[C@H](N)C(=O)NCc1ccccc1**

1: C1-O2-C3-N4 -68°; O2-C3-N4-H19 172°; O2-C3-C5-O6 170°; C3-C5-N7-C8 178°; C5-N7-C8-C9 -95° | 0.000
2: C1-O2-C3-N4 -68°; O2-C3-N4-H19 -72°; O2-C3-C5-O6 171°; C3-C5-N7-C8 175°; C5-N7-C8-C9 -89° | 0.000
3: C1-O2-C3-N4 -68°; O2-C3-N4-H19 175°; O2-C3-C5-O6 178°; C3-C5-N7-C8 -177°; C5-N7-C8-C9 94° | 0.003
4: C1-O2-C3-N4 -157°; O2-C3-N4-H19 65°; O2-C3-C5-O6 -31°; C3-C5-N7-C8 180°; C5-N7-C8-C9 94° | 0.048

**COC(=O)c1cc(N(C)O)c(NC(=O)C2CCCCC2)nc1C#N**

1: C1-O2-C3-O4 0°; O2-C3-C5-C6 -177°; C6-C7-N8-C9 -103°; C7-N8-O10-H32 -108°; C7-C11-N12-C13 -174°; C13 on C15 equatorial; hydrogen bond N12-H···O10 1.94 Å | 0.000
2: C1-O2-C3-O4 0°; O2-C3-C5-C6 -9°; C6-C7-N8-C9 -104°; C7-N8-O10-H32 109°; C7-C11-N12-C13 60°; C13 on C15 equatorial | 0.075
3: C1-O2-C3-O4 0°; O2-C3-C5-C6 10°; C6-C7-N8-C9 -106°; C7-N8-O10-H32 119°; C7-C11-N12-C13 56°; C13 on C15 equatorial | 0.127
4: C1-O2-C3-O4 0°; O2-C3-C5-C6 -179°; C6-C7-N8-C9 0°; C7-N8-O10-H32 -60°; C7-C11-N12-C13 -148°; C13 on C15 equatorial; hydrogen bond N12-H···O10 2.03 Å | 0.133
5: C1-O2-C3-O4 0°; O2-C3-C5-C6 -180°; C6-C7-N8-C9 -98°; C7-N8-O10-H32 114°; C7-C11-N12-C13 -172° | 0.166

**COc1ccc(C(=O)CC(=O)C(C)(C)C)cc1**

1: C1-O2-C3-C4 179°; C5-C6-C7-O8 0°; C6-C7-C9-C10 -71°; C7-C9-C10-O11 114°; C9-C10-C12-C13 86° | 0.000
2: C1-O2-C3-C4 0°; C5-C6-C7-O8 0°; C6-C7-C9-C10 -71°; C7-C9-C10-O11 115°; C9-C10-C12-C13 -156° | 0.010
3: C1-O2-C3-C4 0°; C5-C6-C7-O8 -172°; C6-C7-C9-C10 64°; C7-C9-C10-O11 -101°; C9-C10-C12-C13 -169° | 0.029
4: C1-O2-C3-C4 -1°; C5-C6-C7-O8 1°; C6-C7-C9-C10 -78°; C7-C9-C10-O11 84°; C9-C10-C12-C13 -67° | 0.038

**CO[C@]1(F)CCC[C@]1(CO)NO**

1: C1-O2-C3-F4 68°; C7-C8-C9-O10 -48°; C8-C9-O10-H24 -54°; C7-C8-N11-O12 77°; C8-N11-O12-H26 -123°; hydrogen bond O10-H···O12 2.04 Å | 0.000
2: C1-O2-C3-F4 69°; C7-C8-C9-O10 43°; C8-C9-O10-H24 59°; C7-C8-N11-O12 71°; C8-N11-O12-H26 -124° | 0.013
3: C1-O2-C3-F4 66°; C7-C8-C9-O10 -61°; C8-C9-O10-H24 -156°; C7-C8-N11-O12 170°; C8-N11-O12-H26 81°; hydrogen bond O12-H···O2 2.14 Å | 0.041
4: C1-O2-C3-F4 69°; C7-C8-C9-O10 -155°; C8-C9-O10-H24 -168°; C7-C8-N11-O12 75°; C8-N11-O12-H26 68°; hydrogen bond O12-H···O10 2.12 Å | 0.107

**CO[C@]1(F)CCC[C@@]1(CO)NO**

1: C1-O2-C3-F4 68°; C7-C8-C9-O10 60°; C8-C9-O10-H24 48°; C7-C8-N11-O12 46°; C8-N11-O12-H26 -125° | 0.000
2: C1-O2-C3-F4 64°; C7-C8-C9-O10 60°; C8-C9-O10-H24 41°; C7-C8-N11-O12 171°; C8-N11-O12-H26 128° | 0.005
3: C1-O2-C3-F4 67°; C7-C8-C9-O10 60°; C8-C9-O10-H24 47°; C7-C8-N11-O12 46°; C8-N11-O12-H26 54° | 0.008
4: C1-O2-C3-F4 66°; C7-C8-C9-O10 -47°; C8-C9-O10-H24 -63°; C7-C8-N11-O12 59°; C8-N11-O12-H26 -126°; hydrogen bond O10-H···O2 1.97 Å | 0.011
5: C1-O2-C3-F4 66°; C7-C8-C9-O10 74°; C8-C9-O10-H24 80°; C7-C8-N11-O12 -159°; C8-N11-O12-H26 -102°; hydrogen bond O10-H···O12 2.26 Å | 0.022